# Enthalpies of isomers (calculated, gas phase, 298.15 K, ±0.018 eV)

## C2H6N2O2

| isomer | ΔH relative to the lowest isomer listed (eV) |
| --- | --- |
| NC[C@@H](O)N=O | 0.055 |
| CN(C)[N+](=O)[O-] | 1.099 |
| NCC[N+](=O)[O-] | 0.429 |
| CN(CO)N=O | 0.000 |
| CCN[N+](=O)[O-] | 0.840 |
| CNC[N+](=O)[O-] | 0.554 |
| NCCON=O | 0.498 |
| N[C@@H](CO)N=O | 0.117 |

## C5H12B2O4S

| isomer | ΔH relative to the lowest isomer listed (eV) |
| --- | --- |
| OB(O)[C@H]1CCSC[C@H]1B(O)O | 0.099 |
| OB(O)[C@@H]1CSC[C@@H](B(O)O)C1 | 0.000 |